Computed electron affinities of radicals (isolated molecules, 298.15 K, ±0.02 eV)

| radical | anion | electron affinity (eV) |
| --- | --- | --- |
| [O]C(=O)OCCF | O=C([O-])OCCF | 3.918 |
| CC([O])CCC(N)=O | CC([O-])CCC(N)=O | 2.825 |
| CC(O)C[CH]C(N)=O | CC(O)C[CH-]C(N)=O | 1.914 |
| CC(O)CCC([NH])=O | CC(O)CCC([NH-])=O | 3.340 |
| N#C[CH]C1COOO1 | N#C[CH-]C1COOO1 | 2.477 |